## Conformers (calculated, isolated molecules, atoms numbered as in the SMILES, hydrogens last, machine-learned potential, ±0.4 kJ/mol)

### COC(=O)C[C@@H]1N[C@H]2CNC[C@@H](C)[C@@H]2[C@H]1OC(F)(F)F

conformer: shape, energy above the lowest (kJ/mol)
- 1: C1-O2-C3-O4 -1°; O2-C3-C5-C6 -94°; C3-C5-C6-N7 58°; C14-C15-O16-C17 -153°; C15-O16-C17-F18 -178°; N7 on C8 equatorial; C13 on C12 equatorial; C15 on C14 equatorial, 0.00
- 2: C1-O2-C3-O4 0°; O2-C3-C5-C6 170°; C3-C5-C6-N7 66°; C14-C15-O16-C17 -136°; C15-O16-C17-F18 61°; N7 on C8 equatorial; C13 on C12 equatorial; C15 on C14 equatorial, 1.74
- 3: C1-O2-C3-O4 2°; O2-C3-C5-C6 89°; C3-C5-C6-N7 177°; C14-C15-O16-C17 -154°; C15-O16-C17-F18 60°; N7 on C8 equatorial; C13 on C12 equatorial; C15 on C14 equatorial, 6.18
- 4: C1-O2-C3-O4 -1°; O2-C3-C5-C6 172°; C3-C5-C6-N7 66°; C14-C15-O16-C17 -173°; C15-O16-C17-F18 162°; N7 on C8 equatorial; C13 on C12 equatorial; C15 on C14 equatorial, 6.33
- 5: C1-O2-C3-O4 2°; O2-C3-C5-C6 89°; C3-C5-C6-N7 -63°; C14-C15-O16-C17 79°; C15-O16-C17-F18 -163°; N7 on C8 equatorial; C13 on C12 equatorial; C15 on C14 equatorial, 19.89

### COc1cc2cccc(S)c2[nH]1

- 1: C1-O2-C3-C4 0°; C8-C9-S10-H20 -101°, 0.00
- 2: C1-O2-C3-C4 177°; C8-C9-S10-H20 98°, 16.57